## Conformers (computed, gas phase, atoms numbered as in the SMILES, hydrogens last, from a machine-learned potential, ±0.4 kJ/mol)

### CS/C(=C\c1nnc(F)o1)[C@]12CNCC[C@@H]1CCN2

conformer: shape | ΔE (kJ/mol)
1: C1-S2-C3-C4 -81°; C3-C4-C5-N6 -172°; S2-C3-C11-C12 -59°; C3 on C11 axial; N19 on C11 equatorial; C17 on C16 equatorial | 0.0
2: C1-S2-C3-C4 -76°; C3-C4-C5-N6 20°; S2-C3-C11-C12 -61°; C3 on C11 axial; N19 on C11 equatorial; C17 on C16 equatorial | 0.0
3: C1-S2-C3-C4 41°; C3-C4-C5-N6 -160°; S2-C3-C11-C12 -57°; C3 on C11 axial; N19 on C11 equatorial; C17 on C16 equatorial | 2.3
4: C1-S2-C3-C4 -64°; C3-C4-C5-N6 179°; S2-C3-C11-C12 -64°; C3 on C11 axial; N19 on C11 equatorial; C17 on C16 equatorial | 9.1
5: C1-S2-C3-C4 39°; C3-C4-C5-N6 -155°; S2-C3-C11-C12 58°; C3 on C11 axial; N19 on C11 equatorial; C17 on C16 equatorial | 10.5

### CS/C(=C\c1nnc[nH]1)C1CCCC1

1: C1-S2-C3-C4 77°; C3-C4-C5-N6 -172°; S2-C3-C10-C11 -61° | 0.0
2: C1-S2-C3-C4 70°; C3-C4-C5-N6 -170°; S2-C3-C10-C11 57° | 1.0
3: C1-S2-C3-C4 113°; C3-C4-C5-N6 -178°; S2-C3-C10-C11 -76° | 2.8
4: C1-S2-C3-C4 -80°; C3-C4-C5-N6 173°; S2-C3-C10-C11 175° | 4.1
5: C1-S2-C3-C4 -132°; C3-C4-C5-N6 -180°; S2-C3-C10-C11 138° | 6.7

### CS/C(=N/O)Oc1ccnc(CNC(C)(C)C)c1

1: C1-S2-C3-N4 -1°; C3-N4-O5-H22 -178°; S2-C3-O6-C7 110°; C3-O6-C7-C8 177°; N10-C11-C12-N13 -153° | 0.0
2: C1-S2-C3-N4 -3°; C3-N4-O5-H22 -179°; S2-C3-O6-C7 114°; C3-O6-C7-C8 173°; N10-C11-C12-N13 46° | 3.3
3: C1-S2-C3-N4 1°; C3-N4-O5-H22 180°; S2-C3-O6-C7 -109°; C3-O6-C7-C8 -178°; N10-C11-C12-N13 -52° | 3.4
4: C1-S2-C3-N4 -2°; C3-N4-O5-H22 -180°; S2-C3-O6-C7 112°; C3-O6-C7-C8 -11°; N10-C11-C12-N13 152° | 3.5
5: C1-S2-C3-N4 -149°; C3-N4-O5-H22 -180°; S2-C3-O6-C7 70°; C3-O6-C7-C8 -164°; N10-C11-C12-N13 -160° | 9.7

### CS/C(=N\O)Oc1ccnc(CNC(C)(C)C)c1

1: C1-S2-C3-N4 173°; C3-N4-O5-H22 -177°; S2-C3-O6-C7 -81°; C3-O6-C7-C8 168°; N10-C11-C12-N13 -116° | 0.0
2: C1-S2-C3-N4 -178°; C3-N4-O5-H22 -178°; S2-C3-O6-C7 -160°; C3-O6-C7-C8 48°; N10-C11-C12-N13 -56° | 3.5
3: C1-S2-C3-N4 179°; C3-N4-O5-H22 -178°; S2-C3-O6-C7 -170°; C3-O6-C7-C8 62°; N10-C11-C12-N13 -48° | 5.2
4: C1-S2-C3-N4 -179°; C3-N4-O5-H22 179°; S2-C3-O6-C7 166°; C3-O6-C7-C8 -53°; N10-C11-C12-N13 -112° | 10.0
5: C1-S2-C3-N4 178°; C3-N4-O5-H22 178°; S2-C3-O6-C7 170°; C3-O6-C7-C8 -69°; N10-C11-C12-N13 -113° | 10.2